## Conformers (computed, gas phase, atoms numbered as in the SMILES, hydrogens last, from a machine-learned potential, ±0.4 kJ/mol)

### C/N=C(\COC)Cc1ccncc1

conformer	shape	ΔE (kJ/mol)
1	N2-C3-C4-O5 -162°; C3-C4-O5-C6 -174°; N2-C3-C7-C8 -107°; C3-C7-C8-C9 65°	0.0
2	N2-C3-C4-O5 -143°; C3-C4-O5-C6 72°; N2-C3-C7-C8 -111°; C3-C7-C8-C9 -101°	2.6
3	N2-C3-C4-O5 -47°; C3-C4-O5-C6 -65°; N2-C3-C7-C8 105°; C3-C7-C8-C9 -70°	3.0

### C/N=C(/COC)OC(F)(F)F

conformer	shape	ΔE (kJ/mol)
1	N2-C3-C4-O5 -115°; C3-C4-O5-C6 -171°; N2-C3-O7-C8 -137°; C3-O7-C8-F9 47°	0.0
2	N2-C3-C4-O5 -121°; C3-C4-O5-C6 67°; N2-C3-O7-C8 163°; C3-O7-C8-F9 -67°	0.0
3	N2-C3-C4-O5 -117°; C3-C4-O5-C6 -172°; N2-C3-O7-C8 -133°; C3-O7-C8-F9 163°	0.0
4	N2-C3-C4-O5 1°; C3-C4-O5-C6 77°; N2-C3-O7-C8 -147°; C3-O7-C8-F9 -72°	2.3
5	N2-C3-C4-O5 114°; C3-C4-O5-C6 172°; N2-C3-O7-C8 -154°; C3-O7-C8-F9 -178°	3.0

### C/N=C(\COC)S(C)(=O)=O

conformer	shape	ΔE (kJ/mol)
1	N2-C3-C4-O5 -53°; C3-C4-O5-C6 -71°; N2-C3-S7-C8 -4°	0.0
2	N2-C3-C4-O5 58°; C3-C4-O5-C6 177°; N2-C3-S7-C8 0°	5.7

### C/N=C(/COC)c1ccc(Cl)cc1

conformer	shape	ΔE (kJ/mol)
1	N2-C3-C4-O5 140°; C3-C4-O5-C6 -68°; N2-C3-C7-C8 133°	0.0
2	N2-C3-C4-O5 131°; C3-C4-O5-C6 -67°; N2-C3-C7-C8 -55°	0.1
3	N2-C3-C4-O5 -107°; C3-C4-O5-C6 72°; N2-C3-C7-C8 -55°	0.5
4	N2-C3-C4-O5 -122°; C3-C4-O5-C6 -177°; N2-C3-C7-C8 -63°	1.7